Electron affinities of radicals, computed (isolated molecules, 298.15 K, ±2 kJ/mol)

radical                 anion                    electron affinity (kJ/mol)
[CH2]C(=O)NCC(C)(C)C#N  [CH2-]C(=O)NCC(C)(C)C#N  180
CC(=O)[N]CC(C)(C)C#N    CC(=O)[N-]CC(C)(C)C#N    303